## Geometry (calculated, gas phase, Å, at the energy minimum)

17
C6H8O2S
H 0.46 3.46 -0.57
H -1.02 -3.14 1.17
S 1.20 0.48 0.87
C 1.49 2.06 -1.44
H -1.55 -1.45 -0.48
H 1.10 2.12 -2.46
H -1.16 -2.93 2.93
H -0.69 0.35 -2.20
H -2.15 -1.93 1.83
C -0.27 0.21 -1.21
O -0.14 -1.46 2.00
C -0.03 -0.73 0.88
C -1.19 -2.42 1.97
C -0.74 -0.77 -0.29
H 2.56 1.86 -1.50
O 1.39 3.31 -0.77
C 0.77 0.96 -0.74
SMILES: COc1ccc(CO)s1

18
C6H10N2
N -1.48 -3.23 -0.46
H -1.84 -1.26 1.99
H -3.12 -0.87 0.85
H -1.54 0.31 -0.45
C 0.14 -0.08 0.62
H 2.93 1.77 -0.33
H 0.75 0.36 -2.01
C 1.07 1.20 -1.42
C -1.75 -2.30 0.18
H 2.66 -0.02 -0.46
C -2.06 -1.07 0.94
N -1.31 0.09 0.51
H 0.99 2.16 -1.90
H 0.62 2.05 0.57
H 0.50 -0.98 0.09
H 0.38 -0.21 1.68
C 2.23 0.97 -0.48
C 0.84 1.12 0.07
SMILES: N#CCNCC1CC1

28
C12H15N
H -2.84 -0.30 0.54
C -1.03 -1.34 0.10
H 1.04 3.38 -0.70
H -0.17 1.35 -1.44
C -1.46 1.65 1.67
C 0.12 3.41 1.24
H -0.71 -1.56 1.11
C -1.94 -0.14 -0.05
H -2.16 1.16 2.33
H 3.04 -2.93 -1.38
H 0.65 4.30 1.56
H -2.23 -0.06 -1.10
H -1.83 -2.48 -1.64
C -1.25 1.12 0.40
H -0.86 -3.47 -0.45
C 2.37 -1.00 -0.48
H 3.10 -1.05 0.31
C -1.11 -2.49 -0.83
C 2.34 -2.12 -1.49
C -0.78 2.79 2.09
H -0.96 3.18 3.08
H 2.13 -0.01 -0.83
H 1.23 -2.71 0.35
N -0.02 -1.52 -0.94
C -0.34 1.76 -0.45
C 0.34 2.90 -0.03
H 2.07 -1.86 -2.50
C 1.25 -1.98 -0.47
SMILES: c1ccc(C[C@H]2C[N@]2C2CC2)cc1

28
C12H15N
C 0.44 0.44 -0.11
C 1.87 -1.58 -0.60
C 2.00 -0.94 -3.29
H -1.47 -0.05 -1.07
C -1.80 2.70 1.94
C 2.56 -2.41 -1.47
C 2.63 -2.09 -2.82
C 1.31 -0.12 -2.41
H -0.48 0.99 2.45
C 1.23 -0.43 -1.05
H -3.49 1.53 2.75
H 3.05 -3.30 -1.10
H -2.24 -1.71 0.70
H 0.49 1.48 -0.44
H -2.21 1.92 3.99
H 0.82 0.78 -2.78
H -2.38 3.00 1.08
H 0.87 0.38 0.88
H -0.77 -1.26 1.70
H 2.05 -0.69 -4.34
C -1.49 -0.97 0.94
C -2.47 1.81 2.95
N -1.94 0.42 0.95
H -1.08 3.42 2.29
H 3.16 -2.73 -3.51
C -1.44 1.25 2.01
C -1.01 -0.01 -0.09
H 1.82 -1.83 0.46
SMILES: c1ccc(C[C@H]2C[N@@]2C2CC2)cc1

17
C4H6BrF3N2O
F 1.01 1.75 -2.10
H 2.06 0.13 -0.36
N -1.78 0.70 2.41
H -2.62 0.50 2.92
H -0.62 -0.99 -0.84
H -0.98 0.86 3.00
N 0.08 -0.39 -0.44
F 0.47 -0.02 -3.20
H -2.29 -0.21 0.63
F 2.55 0.47 -2.91
Br -1.44 -2.16 1.92
O 0.72 0.66 1.47
C 1.35 0.48 -2.32
C -1.51 -0.18 1.38
C -0.12 0.08 0.82
C 1.38 -0.34 -1.06
H 1.74 -1.33 -1.31
SMILES: N[C@H](Br)C(=O)NCC(F)(F)F

20
C7H11ClO
C -0.38 -0.92 -1.66
C -0.15 0.73 0.20
Cl -0.93 -3.42 -2.41
H 0.76 -0.85 1.40
H 0.41 2.82 0.87
C 0.08 -2.16 -1.78
H -1.17 1.08 0.04
C 0.66 1.77 1.00
C 0.20 1.07 2.30
H -2.10 -1.33 -2.34
H 1.08 -2.46 -1.50
H -0.72 1.51 2.68
C 0.43 0.21 -1.10
H 1.73 1.63 0.84
H 0.92 0.97 3.11
H 1.45 -0.14 -0.94
C -0.10 -0.19 1.45
H -0.99 -0.78 1.69
O -1.64 -0.55 -2.01
H 0.46 1.01 -1.84
SMILES: O/C(=C\Cl)CC1CCC1